Computed enthalpies of homolysis (isolated molecules, 298.15 K, machine-learned potential, ±2 kJ/mol):

C#CC1CNCCO1:

bond,radicals formed,enthalpy of homolysis (kJ/mol)
C-H,[C]#CC1CNCCO1 + [H],550.8
C-C,[C]#C + [CH]1CNCCO1,503.5
C-H,C#CC1CNC[CH]O1 + [H],404.3
N-H,C#CC1C[N]CCO1 + [H],396.0
C-H,C#CC1CN[CH]CO1 + [H],390.1
C-H,C#CC1[CH]NCCO1 + [H],389.0
C-H,C#C[C]1CNCCO1 + [H],360.0

C=CC1CCC(=O)C(S)C1:

bond,radicals formed,enthalpy of homolysis (kJ/mol)
C-H,[CH]=CC1CCC(=O)C(S)C1 + [H],465.1
C-H,C=[C]C1CCC(=O)C(S)C1 + [H],453.8
C-C,[CH]=C + O=C1CC[CH]CC1S,417.8
C-H,C=CC1[CH]CC(=O)C(S)C1 + [H],415.0
C-H,C=CC1[CH]C(S)C(=O)CC1 + [H],413.4
C-H,C=CC1C[CH]C(=O)C(S)C1 + [H],382.8
S-H,C=CC1CCC(=O)C([S])C1 + [H],366.5
C-H,C=C[C]1CCC(=O)C(S)C1 + [H],351.5
C-H,C=CC1CCC(=O)[C](S)C1 + [H],332.5
C-S,C=CC1C[CH]C(=O)CC1 + [SH],275.4

CSc1cccnc1-c1ccccc1:

bond,radicals formed,enthalpy of homolysis (kJ/mol)
C-H,CSc1c[c]cnc1-c1ccccc1 + [H],473.5
C-H,CSc1cccnc1-c1cc[c]cc1 + [H],471.8
C-H,CSc1cccnc1-c1c[c]ccc1 + [H],471.1
C-H,CSc1[c]ccnc1-c1ccccc1 + [H],463.1
C-C,CSc1[c]nccc1 + [c]1ccccc1,462.8
C-H,CSc1cccnc1-c1[c]cccc1 + [H],461.3
C-H,CSc1cc[c]nc1-c1ccccc1 + [H],448.6
C-H,[CH2]Sc1cccnc1-c1ccccc1 + [H],394.7
C-S,C[S] + [c]1cccnc1-c1ccccc1,345.3
C-S,[CH3] + [S]c1cccnc1-c1ccccc1,283.2